Conformers (calculated, isolated molecules, atoms numbered as in the SMILES, hydrogens last, ±0.004 eV)

COC(=O)[C@@H]1C[C@@H]1/C=C\[C@@H]1CO1

conformer  shape                                                                     ΔE (eV)
1          C1-O2-C3-O4 0°; O2-C3-C5-C6 -163°; C6-C7-C8-C9 150°; C8-C9-C10-C11 -151°  0.000
2          C1-O2-C3-O4 0°; O2-C3-C5-C6 -164°; C6-C7-C8-C9 151°; C8-C9-C10-C11 79°    0.033
3          C1-O2-C3-O4 -2°; O2-C3-C5-C6 17°; C6-C7-C8-C9 149°; C8-C9-C10-C11 -150°   0.082
4          C1-O2-C3-O4 0°; O2-C3-C5-C6 -160°; C6-C7-C8-C9 51°; C8-C9-C10-C11 -144°   0.088
5          C1-O2-C3-O4 -3°; O2-C3-C5-C6 6°; C6-C7-C8-C9 -170°; C8-C9-C10-C11 62°     0.102

COC(=O)[C@@H]1C[C@@H]1/C=C\[C@H]1CO1

conformer  shape                                                                    ΔE (eV)
1          C1-O2-C3-O4 0°; O2-C3-C5-C6 -162°; C6-C7-C8-C9 155°; C8-C9-C10-C11 152°  0.000
2          C1-O2-C3-O4 0°; O2-C3-C5-C6 -162°; C6-C7-C8-C9 153°; C8-C9-C10-C11 148°  0.000
3          C1-O2-C3-O4 0°; O2-C3-C5-C6 -163°; C6-C7-C8-C9 149°; C8-C9-C10-C11 -86°  0.035
4          C1-O2-C3-O4 1°; O2-C3-C5-C6 -161°; C6-C7-C8-C9 148°; C8-C9-C10-C11 -58°  0.041
5          C1-O2-C3-O4 -4°; O2-C3-C5-C6 8°; C6-C7-C8-C9 -144°; C8-C9-C10-C11 146°   0.091

NCCC(=O)OC(=O)CS

conformer  shape                                                                                    ΔE (eV)
1          H11-N1-C2-C3 -77°; N1-C2-C3-C4 64°; C2-C3-C4-O5 5°; C3-C4-O6-C7 173°; C4-O6-C7-O8 139°   0.000
2          H11-N1-C2-C3 -73°; N1-C2-C3-C4 67°; C2-C3-C4-O5 1°; C3-C4-O6-C7 151°; C4-O6-C7-O8 -28°   0.002
3          H11-N1-C2-C3 76°; N1-C2-C3-C4 -65°; C2-C3-C4-O5 -6°; C3-C4-O6-C7 172°; C4-O6-C7-O8 137°  0.017
4          H11-N1-C2-C3 -61°; N1-C2-C3-C4 -177°; C2-C3-C4-O5 60°; C3-C4-O6-C7 51°; C4-O6-C7-O8 12°  0.056
5          H11-N1-C2-C3 68°; N1-C2-C3-C4 177°; C2-C3-C4-O5 -20°; C3-C4-O6-C7 33°; C4-O6-C7-O8 16°   0.058

C=C(CO/C=C/P(C)C)OC(C)=O

conformer  shape                                                                                          ΔE (eV)
1          C1-C2-C3-O4 5°; C2-C3-O4-C5 82°; C3-O4-C5-C6 -6°; C5-C6-P7-C8 -129°; C1-C2-O10-C11 -107°       0.000
2          C1-C2-C3-O4 -133°; C2-C3-O4-C5 -178°; C3-O4-C5-C6 -1°; C5-C6-P7-C8 -129°; C1-C2-O10-C11 -132°  0.041
3          C1-C2-C3-O4 -4°; C2-C3-O4-C5 178°; C3-O4-C5-C6 1°; C5-C6-P7-C8 128°; C1-C2-O10-C11 -111°       0.049
4          C1-C2-C3-O4 118°; C2-C3-O4-C5 103°; C3-O4-C5-C6 -1°; C5-C6-P7-C8 131°; C1-C2-O10-C11 113°      0.050

COc1ncccc1C1CCC1

conformer  shape                               ΔE (eV)
1          C1-O2-C3-N4 0°; C7-C8-C9-C10 -11°   0.000
2          C1-O2-C3-N4 0°; C7-C8-C9-C10 -126°  0.035
3          C1-O2-C3-N4 0°; C7-C8-C9-C10 53°    0.041
4          C1-O2-C3-N4 1°; C7-C8-C9-C10 101°   0.054